Acidities (computed, gas phase, 298.15 K, machine-learned potential, ±0.5 kcal/mol):

N#CCC1CCC=C1N

ion formed,atom,deprotonation enthalpy (kcal/mol)
N#CCC1CCC=C1[NH-],N,361.1
N#C[CH-]C1CCC=C1N,C,366.9

NC(=O)C1C=CCC1

ion formed,atom,deprotonation enthalpy (kcal/mol)
[NH-]C(=O)C1C=CCC1,N,359.3
NC(=O)[C-]1C=CCC1,C,365.2

NC1=CCCC1

ion formed,atom,deprotonation enthalpy (kcal/mol)
[NH-]C1=CCCC1,N,375.9